Heats of reaction, computed (gas phase, 298.15 K, ±2 kJ/mol):

| reaction | reaction enthalpy (kJ/mol) |
| --- | --- |
| ethane (CC) + O=C(O)CB(O)O ⇌ CC(B(O)O)C(=O)O + methane (C) | -5 |